**Bond strengths of CC1CCN(C)C(=O)C1, calculated (gas phase, 298.15 K, machine-learned potential, ±2 kJ/mol)**

| bond | radicals formed | bond dissociation enthalpy (kJ/mol) |
| --- | --- | --- |
| C-C | [CH3] + CN1CC[CH]CC1=O | 374 |
| C-H | CC1C[CH]N(C)C(=O)C1 + [H] | 380 |
| C-N | CC1CC[N]C(=O)C1 + [CH3] | 385 |
| C-H | [CH2]N1CCC(C)CC1=O + [H] | 391 |
| C-H | CC1[CH]C(=O)N(C)CC1 + [H] | 394 |
| C-H | C[C]1CCN(C)C(=O)C1 + [H] | 407 |
| C-H | CC1[CH]CN(C)C(=O)C1 + [H] | 418 |
| C-H | [CH2]C1CCN(C)C(=O)C1 + [H] | 428 |